Relaxed molecules: calculated positions (Å); atoms in the order of the SMILES, hydrogens last

Positions:
C1 -0.662 -2.961 0.484
C2 0.484 -2.083 0.655
C3 1.417 -1.329 0.802
C4 2.514 -0.423 0.934
N5 2.446 0.770 1.386
C6 1.228 1.291 1.862
O7 0.809 1.045 2.966
C8 0.550 2.246 0.899
C9 -0.188 1.462 -0.156
C10 -1.432 0.902 0.136
C11 -2.092 0.123 -0.806
C12 -1.513 -0.112 -2.049
C13 -0.275 0.446 -2.348
C14 0.382 1.231 -1.405
H15 -0.448 -3.954 0.875
H16 -1.528 -2.558 1.005
H17 -0.910 -3.051 -0.573
H18 3.487 -0.777 0.610
H19 1.303 2.884 0.438
H20 -0.137 2.857 1.482
H21 -1.875 1.071 1.109
H22 -3.059 -0.300 -0.571
H23 -2.027 -0.717 -2.783
H24 0.178 0.274 -3.314
H25 1.346 1.662 -1.639

Bonds of each atom but hydrogen, with their lengths:
C1: C2 1.454, H15 1.088, H16 1.088, H17 1.089
C2: C1 1.454, C3 1.209
C3: C2 1.209, C4 1.429
C4: C3 1.429, N5 1.278, H18 1.085
N5: C4 1.278, C6 1.408
C6: N5 1.408, O7 1.206, C8 1.516
O7: C6 1.206
C8: C6 1.516, C9 1.507, H19 1.089, H20 1.089
C9: C8 1.507, C10 1.395, C14 1.392
C10: C9 1.395, C11 1.389, H21 1.082
C11: C10 1.389, C12 1.391, H22 1.081
C12: C11 1.391, C13 1.390, H23 1.081
C13: C12 1.390, C14 1.392, H24 1.081
C14: C9 1.392, C13 1.392, H25 1.082

Double bonds: C4=N5, C6=O7
Triple bond: C2#C3
Aromatic bonds: C9:C10, C9:C14, C10:C11, C11:C12, C12:C13, C13:C14

SMILES: CC#C/C=N\C(=O)Cc1ccccc1

Positions:
C1 -2.841 -1.124 0.246
Si2 -1.312 -0.430 1.051
C3 -0.936 -1.327 2.646
C4 -1.516 1.398 1.376
C5 0.169 -0.659 -0.103
C6 1.552 -0.388 0.514
C7 2.417 0.102 -0.654
C8 1.459 0.957 -1.478
C9 1.807 1.162 -2.929
F10 2.016 -0.073 -3.534
C11 0.107 0.261 -1.303
O12 -0.848 0.442 -2.022
H13 -3.006 -0.642 -0.716
H14 -3.721 -0.966 0.870
H15 -2.741 -2.196 0.074
H16 -0.785 -2.393 2.472
H17 -0.037 -0.935 3.124
H18 -1.762 -1.220 3.353
H19 -2.347 1.577 2.061
H20 -0.622 1.834 1.826
H21 -1.728 1.933 0.449
H22 0.121 -1.679 -0.500
H23 1.483 0.400 1.269
H24 1.967 -1.268 1.004
H25 3.302 0.646 -0.328
H26 2.741 -0.747 -1.257
H27 1.352 1.946 -1.015
H28 2.723 1.740 -3.044
H29 0.986 1.648 -3.451

Bonds of each atom but hydrogen, with their lengths:
C1: Si2 1.862, H13 1.089, H14 1.090, H15 1.090
Si2: C1 1.862, C3 1.868, C4 1.868, C5 1.891
C3: Si2 1.868, H16 1.091, H17 1.091, H18 1.093
C4: Si2 1.868, H19 1.092, H20 1.092, H21 1.091
C5: Si2 1.891, C6 1.538, C11 1.513, H22 1.096
C6: C5 1.538, C7 1.534, H23 1.093, H24 1.089
C7: C6 1.534, C8 1.526, H25 1.089, H26 1.091
C8: C7 1.526, C9 1.506, C11 1.531, H27 1.097
C9: C8 1.506, F10 1.391, H28 1.089, H29 1.088
F10: C9 1.391
C11: C5 1.513, C8 1.531, O12 1.209
O12: C11 1.209

Double bond: C11=O12

SMILES: C[Si](C)(C)[C@@H]1CC[C@@H](CF)C1=O

Positions:
O1 -3.487 0.581 -0.713
N2 -2.526 -0.139 -0.814
C3 -1.429 0.201 0.148
C4 -1.442 -0.913 1.197
C5 -0.320 -0.761 2.200
O6 -0.463 0.511 2.819
C7 -0.139 0.273 -0.618
C8 0.692 1.381 -0.478
C9 1.903 1.455 -1.155
C10 2.277 0.408 -1.984
Cl11 3.786 0.487 -2.829
C12 1.462 -0.704 -2.148
C13 0.256 -0.767 -1.461
H14 -1.663 1.157 0.611
H15 -1.348 -1.881 0.701
H16 -2.402 -0.893 1.718
H17 0.645 -0.836 1.694
H18 -0.386 -1.562 2.940
H19 0.258 0.631 3.438
H20 0.392 2.191 0.174
H21 2.552 2.312 -1.044
H22 1.769 -1.504 -2.806
H23 -0.385 -1.627 -1.591

Bonds of each atom but hydrogen, with their lengths:
O1: N2 1.205
N2: O1 1.205, C3 1.498
C3: N2 1.498, C4 1.530, C7 1.502, H14 1.088
C4: C3 1.530, C5 1.513, H15 1.092, H16 1.092
C5: C4 1.513, O6 1.422, H17 1.092, H18 1.093
O6: C5 1.422, H19 0.958
C7: C3 1.502, C8 1.392, C13 1.396
C8: C7 1.392, C9 1.389, H20 1.082
C9: C8 1.389, C10 1.387, H21 1.081
C10: C9 1.387, Cl11 1.731, C12 1.388
Cl11: C10 1.731
C12: C10 1.388, C13 1.389, H22 1.080
C13: C7 1.396, C12 1.389, H23 1.080

Double bond: O1=N2
Aromatic bonds: C7:C8, C7:C13, C8:C9, C9:C10, C10:C12, C12:C13

SMILES: O=N[C@@H](CCO)c1ccc(Cl)cc1

Positions:
C1 0.900 3.801 1.993
C2 0.219 2.675 2.195
C3 -0.955 2.242 1.373
C4 -0.813 0.826 0.806
C5 -2.033 0.420 0.050
C6 -2.718 -0.699 0.288
S7 0.655 0.816 -0.285
C8 0.698 -0.872 -0.731
C9 1.830 -1.505 -1.051
C10 1.845 -2.902 -1.535
C11 1.250 -3.284 -2.823
O12 0.591 -3.579 -1.589
H13 0.639 4.478 1.190
H14 1.737 4.072 2.619
H15 0.512 2.012 3.002
H16 -1.860 2.246 1.987
H17 -1.118 2.947 0.554
H18 -0.625 0.122 1.619
H19 -2.344 1.094 -0.741
H20 -3.598 -0.952 -0.283
H21 -2.410 -1.388 1.064
H22 -0.253 -1.389 -0.793
H23 2.787 -1.005 -0.971
H24 2.659 -3.519 -1.167
H25 0.778 -2.510 -3.415
H26 1.626 -4.147 -3.356

Bonds of each atom but hydrogen, with their lengths:
C1: C2 1.331, H13 1.082, H14 1.080
C2: C1 1.331, C3 1.497, H15 1.085
C3: C2 1.497, C4 1.532, H16 1.094, H17 1.093
C4: C3 1.532, C5 1.492, S7 1.829, H18 1.092
C5: C4 1.492, C6 1.333, H19 1.085
C6: C5 1.333, H20 1.079, H21 1.082
S7: C4 1.829, C8 1.746
C8: S7 1.746, C9 1.336, H22 1.084
C9: C8 1.336, C10 1.479, H23 1.083
C10: C9 1.479, C11 1.469, O12 1.426, H24 1.086
C11: C10 1.469, O12 1.430, H25 1.083, H26 1.082
O12: C10 1.426, C11 1.430

Double bonds: C1=C2, C5=C6, C8=C9

SMILES: C=CC[C@@H](C=C)S/C=C/[C@@H]1CO1